Conformers, computed (gas phase, atoms numbered as in the SMILES, hydrogens last, machine-learned potential, ±0.1 kcal/mol)

C[C@H]1CC[C@H](/C=N/O)[C@H](Cl)C1:

conformer	shape	energy above the lowest (kcal/mol)
1	C4-C5-C6-N7 122°; C6-N7-O8-H22 -180°; C1 on C2 equatorial; C6 on C5 equatorial; Cl10 on C9 axial	0.00
2	C4-C5-C6-N7 5°; C6-N7-O8-H22 178°; C1 on C2 equatorial; C6 on C5 equatorial; Cl10 on C9 axial	0.86
3	C4-C5-C6-N7 11°; C6-N7-O8-H22 180°; C1 on C2 axial; C6 on C5 axial; Cl10 on C9 equatorial	2.87
4	C4-C5-C6-N7 104°; C6-N7-O8-H22 -178°; C1 on C2 axial; C6 on C5 axial; Cl10 on C9 equatorial	3.63

C[C@H]1CC[C@H](/C=N/O)[C@@H](Cl)C1:

conformer	shape	energy above the lowest (kcal/mol)
1	C4-C5-C6-N7 -4°; C6-N7-O8-H22 -180°; C1 on C2 equatorial; C6 on C5 equatorial; Cl10 on C9 equatorial	0.00
2	C4-C5-C6-N7 106°; C6-N7-O8-H22 -178°; C1 on C2 equatorial; C6 on C5 equatorial; Cl10 on C9 equatorial	0.08
3	C4-C5-C6-N7 -107°; C6-N7-O8-H22 177°	6.35
4	C4-C5-C6-N7 116°; C6-N7-O8-H22 -179°	7.03
5	C4-C5-C6-N7 126°; C6-N7-O8-H22 179°	7.94

C[C@H]1CC[C@H](/C=N\O)[C@H](Cl)C1:

conformer	shape	energy above the lowest (kcal/mol)
1	C4-C5-C6-N7 155°; C6-N7-O8-H22 -178°; C1 on C2 equatorial; C6 on C5 equatorial; Cl10 on C9 axial	0.00
2	C4-C5-C6-N7 76°; C6-N7-O8-H22 177°; C1 on C2 axial; C6 on C5 axial; Cl10 on C9 equatorial	2.81
3	C4-C5-C6-N7 -15°; C6-N7-O8-H22 -179°; C1 on C2 equatorial; C6 on C5 equatorial; Cl10 on C9 axial	4.85

C[C@H]1CC[C@H](/C=N\O)[C@@H](Cl)C1:

conformer	shape	energy above the lowest (kcal/mol)
1	C4-C5-C6-N7 80°; C6-N7-O8-H22 177°; C1 on C2 equatorial; C6 on C5 equatorial; Cl10 on C9 equatorial	0.00
2	C4-C5-C6-N7 -65°; C6-N7-O8-H22 -179°; C1 on C2 equatorial; C6 on C5 equatorial; Cl10 on C9 equatorial	1.65
3	C4-C5-C6-N7 74°; C6-N7-O8-H22 177°	6.92
4	C4-C5-C6-N7 166°; C6-N7-O8-H22 -178°	7.13

O=[N+]([O-])N1CCOCC1:

conformer	shape	energy above the lowest (kcal/mol)
1	O1-N2-N4-C5 158°	0.00
2	O1-N2-N4-C5 -157°	1.01
3	O1-N2-N4-C5 159°	5.82
4	O1-N2-N4-C5 153°	6.23

O=C1O[C@H](c2ccccc2)C[C@H]1O:

conformer	shape	energy above the lowest (kcal/mol)
1	O3-C4-C5-C6 177°; C11-C12-O13-H23 146°	0.00
2	O3-C4-C5-C6 149°; C11-C12-O13-H23 168°	0.98